Computed enthalpies of homolysis (isolated molecules, 298.15 K, from a machine-learned potential, ±2 kJ/mol)

CC(=O)CCCCO:

| bond | radicals formed | enthalpy of homolysis (kJ/mol) |
| --- | --- | --- |
| C-C | methyl radical, [CH3] + O=[C]CCCCO | 359.5 |
| C-C | acetyl radical, C[C]=O + [CH2]CCCO | 360.5 |
| C-C | [CH2]C(C)=O + [CH2]CCO | 361.0 |
| C-C | [CH2]CC(C)=O + [CH2]CO | 383.1 |
| C-C | [CH2]CCC(C)=O + [CH2]O | 370.8 |
| C-O | [CH2]CCCC(C)=O + hydroxyl radical, [OH] | 402.5 |
| C-H | [CH2]C(=O)CCCCO + hydrogen atom, [H] | 403.4 |
| C-H | CC(=O)[CH]CCCO + hydrogen atom, [H] | 378.5 |
| C-H | CC(=O)C[CH]CCO + hydrogen atom, [H] | 411.6 |
| C-H | CC(=O)CC[CH]CO + hydrogen atom, [H] | 413.4 |
| C-H | CC(=O)CCC[CH]O + hydrogen atom, [H] | 394.1 |
| O-H | CC(=O)CCCC[O] + hydrogen atom, [H] | 445.3 |

CC(=O)CCCCc1ccccc1:

| bond | radicals formed | enthalpy of homolysis (kJ/mol) |
| --- | --- | --- |
| C-C | methyl radical, [CH3] + O=[C]CCCCc1ccccc1 | 354.6 |
| C-C | acetyl radical, C[C]=O + [CH2]CCCc1ccccc1 | 351.7 |
| C-C | [CH2]C(C)=O + [CH2]CCc1ccccc1 | 353.6 |
| C-C | [CH2]CC(C)=O + [CH2]Cc1ccccc1 | 377.3 |
| C-C | [CH2]CCC(C)=O + benzyl radical, [CH2]c1ccccc1 | 325.7 |
| C-C | [CH2]CCCC(C)=O + phenyl radical, [c]1ccccc1 | 431.4 |
| C-H | [CH2]C(=O)CCCCc1ccccc1 + hydrogen atom, [H] | 405.4 |
| C-H | CC(=O)[CH]CCCc1ccccc1 + hydrogen atom, [H] | 380.9 |
| C-H | CC(=O)C[CH]CCc1ccccc1 + hydrogen atom, [H] | 408.5 |
| C-H | CC(=O)CC[CH]Cc1ccccc1 + hydrogen atom, [H] | 411.1 |
| C-H | CC(=O)CCC[CH]c1ccccc1 + hydrogen atom, [H] | 362.7 |
| C-H | CC(=O)CCCCc1[c]cccc1 + hydrogen atom, [H] | 470.0 |
| C-H | CC(=O)CCCCc1c[c]ccc1 + hydrogen atom, [H] | 470.5 |
| C-H | CC(=O)CCCCc1cc[c]cc1 + hydrogen atom, [H] | 472.7 |